## Conformers of FC(F)(F)[C@H]1CC[C@H](c2ccccc2)C1, calculated (gas phase, atoms numbered as in the SMILES, hydrogens last, ±0.004 eV)

conformer: shape | ΔE (eV)
1: F1-C2-C5-C6 57°; C7-C8-C9-C10 117° | 0.000
2: F1-C2-C5-C6 -176°; C7-C8-C9-C10 -107° | 0.029
3: F1-C2-C5-C6 180°; C7-C8-C9-C10 -17° | 0.039
4: F1-C2-C5-C6 58°; C7-C8-C9-C10 -137° | 0.040